# Conformers (calculated, gas phase, atoms numbered as in the SMILES, hydrogens last, machine-learned potential, ±0.4 kJ/mol)

## O=C=NCc1ccc([N+](=O)[O-])cc1

conformer: shape, ΔE (kJ/mol)
1: C2-N3-C4-C5 7°; N3-C4-C5-C6 94°; C7-C8-N9-O10 180°, 0.0
2: C2-N3-C4-C5 -178°; N3-C4-C5-C6 90°; C7-C8-N9-O10 0°, 4.4

## CSC[C@@H](O)[C@@H](O)NC(C)=O

1: C1-S2-C3-C4 74°; S2-C3-C4-O5 57°; C3-C4-O5-H18 -45°; C3-C4-C6-O7 68°; C4-C6-O7-H20 176°; hydrogen bond O7-H···O11 2.00 Å, 0.0
2: C1-S2-C3-C4 -75°; S2-C3-C4-O5 173°; C3-C4-O5-H18 178°; C3-C4-C6-O7 176°; C4-C6-O7-H20 -178°; hydrogen bond O7-H···O11 2.20 Å, 4.8
3: C1-S2-C3-C4 102°; S2-C3-C4-O5 -48°; C3-C4-O5-H18 49°; C3-C4-C6-O7 67°; C4-C6-O7-H20 177°; hydrogen bond O7-H···O11 2.03 Å, 5.6
4: C1-S2-C3-C4 -157°; S2-C3-C4-O5 63°; C3-C4-O5-H18 -44°; C3-C4-C6-O7 67°; C4-C6-O7-H20 176°; hydrogen bond O7-H···O11 2.00 Å, 7.0
5: C1-S2-C3-C4 -93°; S2-C3-C4-O5 -56°; C3-C4-O5-H18 45°; C3-C4-C6-O7 51°; C4-C6-O7-H20 75°; hydrogen bond O7-H···O11 1.90 Å, 11.1

## CSC[C@@H](O)[C@H](O)NC(C)=O

1: C1-S2-C3-C4 -178°; S2-C3-C4-O5 172°; C3-C4-O5-H18 72°; C3-C4-C6-O7 -61°; C4-C6-O7-H20 179°; hydrogen bond O7-H···O11 2.15 Å, 0.0
2: C1-S2-C3-C4 73°; S2-C3-C4-O5 -77°; C3-C4-O5-H18 172°; C3-C4-C6-O7 -179°; C4-C6-O7-H20 -74°; hydrogen bond O5-H···O7 2.27 Å; hydrogen bond O7-H···O11 1.96 Å, 2.1
3: C1-S2-C3-C4 -102°; S2-C3-C4-O5 51°; C3-C4-O5-H18 -56°; C3-C4-C6-O7 50°; C4-C6-O7-H20 -178°; hydrogen bond O7-H···O11 2.01 Å, 3.1
4: C1-S2-C3-C4 -64°; S2-C3-C4-O5 178°; C3-C4-O5-H18 159°; C3-C4-C6-O7 -160°; C4-C6-O7-H20 -79°; hydrogen bond O5-H···O7 2.08 Å; hydrogen bond O7-H···O11 1.87 Å, 6.6
5: C1-S2-C3-C4 -171°; S2-C3-C4-O5 174°; C3-C4-O5-H18 160°; C3-C4-C6-O7 -163°; C4-C6-O7-H20 -78°; hydrogen bond O5-H···O7 2.11 Å; hydrogen bond O7-H···O11 1.87 Å, 7.0

## C[Si](C)(C)[C@@H](CCl)C(=O)O

1: C1-Si2-C5-C6 -171°; Si2-C5-C6-Cl7 -170°; Si2-C5-C8-O9 -83°; C5-C8-O10-H23 -178°, 0.0
2: C1-Si2-C5-C6 -149°; Si2-C5-C6-Cl7 -64°; Si2-C5-C8-O9 93°; C5-C8-O10-H23 178°, 6.7
3: C1-Si2-C5-C6 -89°; Si2-C5-C6-Cl7 54°; Si2-C5-C8-O9 -127°; C5-C8-O10-H23 179°, 7.3
4: C1-Si2-C5-C6 33°; Si2-C5-C6-Cl7 58°; Si2-C5-C8-O9 37°; C5-C8-O10-H23 179°, 10.0
5: C1-Si2-C5-C6 -68°; Si2-C5-C6-Cl7 -162°; Si2-C5-C8-O9 12°; C5-C8-O10-H23 -1°, 23.4

## C=CO[C@@H](/C=C/C1CC1)P(C)C

1: C1-C2-O3-C4 -175°; C2-O3-C4-C5 77°; O3-C4-C5-C6 9°; C5-C6-C7-C8 145°; O3-C4-P10-C11 -51°, 0.0
2: C1-C2-O3-C4 -7°; C2-O3-C4-C5 81°; O3-C4-C5-C6 10°; C5-C6-C7-C8 -92°; O3-C4-P10-C11 51°, 1.8
3: C1-C2-O3-C4 -7°; C2-O3-C4-C5 82°; O3-C4-C5-C6 11°; C5-C6-C7-C8 21°; O3-C4-P10-C11 52°, 2.3
4: C1-C2-O3-C4 3°; C2-O3-C4-C5 154°; O3-C4-C5-C6 -138°; C5-C6-C7-C8 -93°; O3-C4-P10-C11 177°, 11.0
5: C1-C2-O3-C4 175°; C2-O3-C4-C5 67°; O3-C4-C5-C6 -128°; C5-C6-C7-C8 -32°; O3-C4-P10-C11 49°, 11.8

## Cc1nc(N)c(N(C)C)[nH]1

1: N3-C4-N5-H14 -125°; C4-C6-N7-C8 -67°, 0.0
2: N3-C4-N5-H14 159°; C4-C6-N7-C8 129°, 0.2